**Computed conformers (gas phase, atoms numbered as in the SMILES, hydrogens last, ±0.1 kcal/mol)**

**CN(C)[C@@H]1NC(=O)[C@H]1c1ccc(Cl)cc1**

| conformer | shape | relative energy (kcal/mol) |
| --- | --- | --- |
| 1 | C1-N2-C4-N5 46°; C6-C8-C9-C10 -31° | 0.00 |
| 2 | C1-N2-C4-N5 -176°; C6-C8-C9-C10 -153° | 0.04 |
| 3 | C1-N2-C4-N5 -65°; C6-C8-C9-C10 37° | 0.91 |
| 4 | C1-N2-C4-N5 173°; C6-C8-C9-C10 138° | 0.94 |

**CN(C)[C@@H]1NC(=O)[C@H]1c1cccs1**

| conformer | shape | relative energy (kcal/mol) |
| --- | --- | --- |
| 1 | C1-N2-C4-N5 -174°; C6-C8-C9-C10 -12° | 0.00 |
| 2 | C1-N2-C4-N5 46°; C6-C8-C9-C10 -10° | 0.62 |
| 3 | C1-N2-C4-N5 -66°; C6-C8-C9-C10 -7° | 0.91 |
| 4 | C1-N2-C4-N5 -175°; C6-C8-C9-C10 -142° | 0.93 |
| 5 | C1-N2-C4-N5 173°; C6-C8-C9-C10 123° | 2.14 |